Computed bond strengths (gas phase, 298.15 K, ±2 kJ/mol):

**COCC(C)CNC(C)=O**

bond	radicals formed	bond dissociation enthalpy (kJ/mol)
N-H	COCC(C)C[N]C(C)=O + [H] (hydrogen atom)	450.1
C-H	[CH2]C(CNC(C)=O)COC + [H] (hydrogen atom)	426.5
C-H	[CH2]C(=O)NCC(C)COC + [H] (hydrogen atom)	414.0
C-H	COC[C](C)CNC(C)=O + [H] (hydrogen atom)	411.4
C-N	[CH2]C(C)COC + CC([NH])=O	407.6
C-N	COCC(C)C[NH] + C[C]=O (acetyl radical)	406.1
C-H	[CH2]OCC(C)CNC(C)=O + [H] (hydrogen atom)	405.2
C-H	CO[CH]C(C)CNC(C)=O + [H] (hydrogen atom)	401.5
C-H	COCC(C)[CH]NC(C)=O + [H] (hydrogen atom)	392.0
C-C	COC[CH]CNC(C)=O + [CH3] (methyl radical)	380.0
C-C	COCC(C)CN[C]=O + [CH3] (methyl radical)	368.1
C-C	[CH2]OC + C[CH]CNC(C)=O	365.7
C-O	C[O] (methoxy radical) + [CH2]C(C)CNC(C)=O	365.6
C-C	C[CH]COC + [CH2]NC(C)=O	353.9
C-O	[CH3] (methyl radical) + CC(=O)NCC(C)C[O]	353.3

**COCC(C)COC(C)=O**

bond	radicals formed	bond dissociation enthalpy (kJ/mol)
C-H	[CH2]C(COC)COC(C)=O + [H] (hydrogen atom)	426.9
C-O	COCC(C)C[O] + C[C]=O (acetyl radical)	416.1
C-H	COC[C](C)COC(C)=O + [H] (hydrogen atom)	414.5
C-H	[CH2]C(=O)OCC(C)COC + [H] (hydrogen atom)	413.9
C-H	COCC(C)[CH]OC(C)=O + [H] (hydrogen atom)	412.5
C-H	[CH2]OCC(C)COC(C)=O + [H] (hydrogen atom)	402.8
C-H	CO[CH]C(C)COC(C)=O + [H] (hydrogen atom)	400.6
C-C	COCC(C)CO[C]=O + [CH3] (methyl radical)	392.8
C-C	COC[CH]COC(C)=O + [CH3] (methyl radical)	379.7
C-O	[CH2]C(C)COC + CC([O])=O	374.9
C-C	C[CH]COC + [CH2]OC(C)=O	374.6
C-O	C[O] (methoxy radical) + [CH2]C(C)COC(C)=O	361.6
C-C	[CH2]OC + C[CH]COC(C)=O	361.1
C-O	[CH3] (methyl radical) + CC(=O)OCC(C)C[O]	350.2

**COCC(C)CSC**

bond	radicals formed	bond dissociation enthalpy (kJ/mol)
C-H	[CH2]C(COC)CSC + [H] (hydrogen atom)	425.9
C-H	[CH2]OCC(C)CSC + [H] (hydrogen atom)	402.9
C-H	COC[C](C)CSC + [H] (hydrogen atom)	402.3
C-H	CO[CH]C(C)CSC + [H] (hydrogen atom)	398.7
C-H	COCC(C)[CH]SC + [H] (hydrogen atom)	390.3
C-H	[CH2]SCC(C)COC + [H] (hydrogen atom)	389.8
C-C	COC[CH]CSC + [CH3] (methyl radical)	369.9
C-O	C[O] (methoxy radical) + [CH2]C(C)CSC	362.2
C-C	[CH2]OC + C[CH]CSC	352.9
C-O	[CH3] (methyl radical) + CSCC(C)C[O]	349.1
C-C	C[CH]COC + [CH2]SC	342.0
C-S	[CH2]C(C)COC + C[S]	306.6
C-S	COCC(C)C[S] + [CH3] (methyl radical)	304.0

**CSCC(C)CBr**

bond	radicals formed	bond dissociation enthalpy (kJ/mol)
C-H	[CH2]C(CBr)CSC + [H] (hydrogen atom)	427.1
C-H	CSCC(C)[CH]Br + [H] (hydrogen atom)	416.6
C-H	[CH2]SCC(C)CBr + [H] (hydrogen atom)	390.0
C-H	CS[CH]C(C)CBr + [H] (hydrogen atom)	387.7
C-H	CSC[C](C)CBr + [H] (hydrogen atom)	387.2
C-C	C[CH]CSC + [CH2]Br	367.7
C-C	CSC[CH]CBr + [CH3] (methyl radical)	358.4
C-C	[CH2]SC + C[CH]CBr	325.5
C-S	C[S] + [CH2]C(C)CBr	307.7
C-S	[CH3] (methyl radical) + CC(C[S])CBr	306.2
C-Br	[CH2]C(C)CSC + [Br] (bromine atom)	302.0

**CSCC(C)CC(C)C**

bond	radicals formed	bond dissociation enthalpy (kJ/mol)
C-H	[CH2]C(C)CC(C)CSC + [H] (hydrogen atom)	425.9
C-H	[CH2]C(CSC)CC(C)C + [H] (hydrogen atom)	424.5
C-H	CSCC(C)[CH]C(C)C + [H] (hydrogen atom)	416.0
C-H	CSCC(C)C[C](C)C + [H] (hydrogen atom)	403.9
C-H	CSC[C](C)CC(C)C + [H] (hydrogen atom)	396.8
C-H	[CH2]SCC(C)CC(C)C + [H] (hydrogen atom)	390.0
C-H	CS[CH]C(C)CC(C)C + [H] (hydrogen atom)	389.0
C-C	C[CH]CC(C)CSC + [CH3] (methyl radical)	367.2
C-C	[CH2]C(C)CSC + C[CH]C (isopropyl radical)	365.5
C-C	CSC[CH]CC(C)C + [CH3] (methyl radical)	363.7
C-C	C[CH]CSC + [CH2]C(C)C	360.3
C-C	[CH2]SC + C[CH]CC(C)C	334.3
C-S	C[S] + [CH2]C(C)CC(C)C	306.7
C-S	[CH3] (methyl radical) + CC(C)CC(C)C[S]	304.8

**CSCC(C)CC(F)(F)F**

bond	radicals formed	bond dissociation enthalpy (kJ/mol)
C-F	CSCC(C)C[C](F)F + [F] (fluorine atom)	532.2
C-H	CSCC(C)[CH]C(F)(F)F + [H] (hydrogen atom)	423.6
C-H	[CH2]C(CSC)CC(F)(F)F + [H] (hydrogen atom)	423.3
C-C	[CH2]C(C)CSC + F[C](F)F	420.7
C-H	CSC[C](C)CC(F)(F)F + [H] (hydrogen atom)	396.2
C-H	[CH2]SCC(C)CC(F)(F)F + [H] (hydrogen atom)	391.1
C-H	CS[CH]C(C)CC(F)(F)F + [H] (hydrogen atom)	388.0
C-C	C[CH]CSC + [CH2]C(F)(F)F	372.5
C-C	CSC[CH]CC(F)(F)F + [CH3] (methyl radical)	362.3
C-C	[CH2]SC + C[CH]CC(F)(F)F	332.8
C-S	C[S] + [CH2]C(C)CC(F)(F)F	305.3
C-S	[CH3] (methyl radical) + CC(C[S])CC(F)(F)F	303.7